## Isomers, computed (gas phase, 298.15 K, machine-learned potential, ±0.2 kcal/mol)

### C5H9NO2

isomer: relative enthalpy (kcal/mol)
O/N=C\OC1CCC1: 2.3
O/N=C/OC1CCC1: 0.0

### C5H12N2OS

CSC/C(=N/O)N(C)C: 2.9
CSC/C(=N\O)N(C)C: 0.0

### C2H5NSi

[SiH3][C@@H]1C=N1: 48.0
[C-]#[N+]C[SiH3]: 26.2
N#CC[SiH3]: 0.0

### C11H14O3S

COc1ccc(C[C@@H](C=O)[S@](C)=O)cc1: 0.3
COc1ccc(C[C@@H](C=O)[S@@](C)=O)cc1: 0.0